# Bond lengths and angles, calculated (isolated molecules, atoms numbered as in the SMILES, hydrogens last)

## CSc1cnc(NC[C@@H]2CCC[C@@H]3CCO[C@H]32)cn1

bond     length (Å)
C1-S2    1.796
S2-C3    1.763
C3:C4    1.391
C4:N5    1.333
N5:C6    1.335
C6-N7    1.370
N7-C8    1.450
C8-C9    1.520
C9-C10   1.536
C10-C11  1.530
C11-C12  1.531
C12-C13  1.515
C13-C14  1.522
C14-C15  1.538
C15-O16  1.440
O16-C17  1.425
C6:C18   1.407
C18:N19  1.323
N19:C3   1.337
C17-C9   1.513
C17-C13  1.514

angle       value (degrees)
C1-S2-C3    100.3
S2-C3-C4    119.1
S2-C3-N19   120.1
C4-C3-N19   120.8
C3-C4-N5    122.6
C4-N5-C6    116.8
N5-C6-N7    118.8
N5-C6-C18   120.5
N7-C6-C18   120.7
C6-N7-C8    119.7
N7-C8-C9    110.9
C8-C9-C10   110.0
C8-C9-C17   113.6
C10-C9-C17  106.5

## CCOC(=S)CC=O

bond   length (Å)
C1-C2  1.506
C2-O3  1.441
O3-C4  1.326
C4=S5  1.632
C4-C6  1.503
C6-C7  1.519
C7=O8  1.203

angle     value (degrees)
C1-C2-O3  106.9
C2-O3-C4  118.2
O3-C4-S5  126.1
O3-C4-C6  110.4
S5-C4-C6  123.4
C4-C6-C7  110.4
C6-C7-O8  123.1

## CC(C)(C)c1c(OC(F)(F)F)cccc1[C@@H](O)c1nncs1

bond     length (Å)
C1-C2    1.544
C2-C3    1.537
C2-C4    1.538
C2-C5    1.544
C5:C6    1.406
C6-O7    1.405
O7-C8    1.344
C8-F9    1.336
C8-F10   1.335
C8-F11   1.321
C6:C12   1.386
C12:C13  1.384
C13:C14  1.382
C14:C15  1.395
C15-C16  1.522
C16-O17  1.410
C16-C18  1.510
C18:N19  1.299
N19:N20  1.370
N20:C21  1.298
C21:S22  1.720
C15:C5   1.415
S22:C18  1.720

angle      value (degrees)
C1-C2-C3   103.8
C1-C2-C4   112.4
C1-C2-C5   108.6
C3-C2-C4   105.3
C3-C2-C5   115.8
C4-C2-C5   110.8
C2-C5-C6   124.6
C2-C5-C15  121.3
C6-C5-C15  114.1
C5-C6-O7   120.9
C5-C6-C12  124.2
O7-C6-C12  114.9
C6-O7-C8   115.9
O7-C8-F9   112.6

## CC(=O)Nc1cccc(/C=C\C(C)(C)C)c1

bond     length (Å)
C1-C2    1.510
C2=O3    1.216
C2-N4    1.370
N4-C5    1.408
C5:C6    1.396
C6:C7    1.387
C7:C8    1.390
C8:C9    1.395
C9-C10   1.479
C10=C11  1.339
C11-C12  1.514
C12-C13  1.533
C12-C14  1.529
C12-C15  1.533
C9:C16   1.396
C16:C5   1.393

angle       value (degrees)
C1-C2-O3    121.5
C1-C2-N4    114.5
O3-C2-N4    124.0
C2-N4-C5    128.1
N4-C5-C6    117.4
N4-C5-C16   122.7
C6-C5-C16   119.9
C5-C6-C7    119.9
C6-C7-C8    120.4
C7-C8-C9    120.0
C8-C9-C10   120.4
C8-C9-C16   119.7
C10-C9-C16  119.8
C9-C10-C11  128.7

## CC(=[N+]=[N-])c1ccco1

bond   length (Å)
C1-C2  1.497
C2=N3  1.300
N3=N4  1.141
C2-C5  1.439
C5:C6  1.364
C6:C7  1.433
C7:C8  1.352
C8:O9  1.367
O9:C5  1.360

angle     value (degrees)
C1-C2-N3  119.6
C1-C2-C5  122.1
N3-C2-C5  118.3
C2-N3-N4  179.9
C2-C5-C6  131.4
C2-C5-O9  118.1
C6-C5-O9  110.5
C5-C6-C7  105.8
C6-C7-C8  106.4
C7-C8-O9  110.5
C8-O9-C5  106.7

## CCc1cnc(N(C)C)nc1

bond     length (Å)
C1-C2    1.528
C2-C3    1.500
C3:C4    1.390
C4:N5    1.329
N5:C6    1.345
C6-N7    1.364
N7-C8    1.448
N7-C9    1.448
C6:N10   1.345
N10:C11  1.329
C11:C3   1.390

angle       value (degrees)
C1-C2-C3    112.4
C2-C3-C4    122.8
C2-C3-C11   122.8
C4-C3-C11   114.3
C3-C4-N5    124.0
C4-N5-C6    116.0
N5-C6-N7    117.4
N5-C6-N10   125.5
N7-C6-N10   117.1
C6-N7-C8    118.9
C6-N7-C9    119.3
C8-N7-C9    116.5
C6-N10-C11  116.1
N10-C11-C3  124.0